# Enthalpies of homolysis of CC(=O)Oc1cc(Br)n[nH]1, computed (gas phase, 298.15 K, machine-learned potential, ±0.5 kcal/mol)

{"bond": "C-O", "radicals_formed": "C[C]=O + [O]c1cc(Br)n[nH]1", "enthalpy_of_homolysis_kcal_per_mol": 67.1}
{"bond": "C-Br", "radicals_formed": "CC(=O)Oc1c[c]n[nH]1 + [Br]", "enthalpy_of_homolysis_kcal_per_mol": 84.5}
{"bond": "C-C", "radicals_formed": "[CH3] + O=[C]Oc1cc(Br)n[nH]1", "enthalpy_of_homolysis_kcal_per_mol": 97.0}
{"bond": "C-H", "radicals_formed": "[CH2]C(=O)Oc1cc(Br)n[nH]1 + [H]", "enthalpy_of_homolysis_kcal_per_mol": 98.2}
{"bond": "N-H", "radicals_formed": "CC(=O)OC1=CC(Br)=N[N]1 + [H]", "enthalpy_of_homolysis_kcal_per_mol": 100.1}
{"bond": "C-O", "radicals_formed": "CC([O])=O + Brc1c[c][nH]n1", "enthalpy_of_homolysis_kcal_per_mol": 105.5}
{"bond": "C-H", "radicals_formed": "CC(=O)Oc1[c]c(Br)n[nH]1 + [H]", "enthalpy_of_homolysis_kcal_per_mol": 122.8}